Proton affinities (computed, isolated molecules, 298.15 K, ±2 kJ/mol):

**c1cnc(COC2CCCN2)cn1**

ion formed: atom, proton affinity (kJ/mol)
c1cnc(COC2CCC[NH2+]2)cn1: N, 986
c1c[nH+]c(COC2CCCN2)cn1: N, 973
c1c[nH+]cc(COC2CCCN2)n1: N, 924

**c1cnc(CSC2CCCc3nncnc32)nc1**

c1cnc(CSC2CCCc3nncnc32)[nH+]c1: N, 952
c1cnc(CSC2CCCc3nnc[nH+]c32)nc1: N, 948
c1cnc(CSC2CCCc3n[nH+]cnc32)nc1: N, 939
c1cnc(CSC2CCCc3[nH+]ncnc32)nc1: N, 928
c1cnc(C[SH+]C2CCCc3nncnc32)nc1: S, 872

**c1cnc(N=Nc2ncns2)cn1**

c1cnc(N=Nc2[nH+]cns2)cn1: N, 892
c1c[nH+]c(N=Nc2ncns2)cn1: N, 882
c1c[nH+]cc(N=Nc2ncns2)n1: N, 869
c1cnc(N=Nc2nc[nH+]s2)cn1: N, 854

**c1cnc(Oc2nsc3c2CCNCNC3)nn1**

c1cnc(Oc2nsc3c2CC[NH2+]CNC3)nn1: N, 988
c1cnc(Oc2nsc3c2CCNCNC3)[nH+]n1: N, 954
c1cnc(Oc2[nH+]sc3c2CCNCNC3)nn1: N, 952
c1cnc(Oc2nsc3c2CCNC[NH2+]C3)nn1: N, 946
c1c[nH+]c(Oc2nsc3c2CCNCNC3)nn1: N, 909
c1c[nH+]nc(Oc2nsc3c2CCNCNC3)n1: N, 892
c1cnc([OH+]c2nsc3c2CCNCNC3)nn1: O, 766

**c1cnc2[nH]ccc2c1**

c1c[nH+]c2[nH]ccc2c1: N, 939

**c1cnc2[nH]cnc2c1**

c1cnc2[nH]c[nH+]c2c1: N, 930
c1c[nH+]c2[nH]cnc2c1: N, 912

**c1cnc2[nH]ncc2c1**

c1c[nH+]c2[nH]ncc2c1: N, 906
c1cnc2[nH][nH+]cc2c1: N, 885

**c1cnc2[nH]ncc2n1**

c1c[nH+]c2cn[nH]c2n1: N, 882
c1cnc2[nH][nH+]cc2n1: N, 862
c1c[nH+]c2[nH]ncc2n1: N, 860

**c1cnc2[nH]nnc2c1**

c1cnc2[nH]n[nH+]c2c1: N, 890
c1c[nH+]c2[nH]nnc2c1: N, 875
c1cnc2[nH][nH+]nc2c1: N, 839

**c1cnc2c(OCC3CCSCC3)cncc2c1**

c1c[nH+]c2c(OCC3CCSCC3)cncc2c1: N, 969
c1cnc2c(OCC3CCSCC3)c[nH+]cc2c1: N, 953
c1cnc2c(OCC3CC[SH+]CC3)cncc2c1: S, 889
c1cnc2c([OH+]CC3CCSCC3)cncc2c1: O, 843

**c1cnc2c(c1)CC1SCC1CC2**

c1c[nH+]c2c(c1)CC1SCC1CC2: N, 962
c1cnc2c(c1)CC1[SH+]CC1CC2: S, 852

**c1cnc2c(c1)CC2**

c1c[nH+]c2c(c1)CC2: N, 944